Computed proton affinities (isolated molecules, 298.15 K, machine-learned potential, ±1.9 kJ/mol)

**OCC1CCCSCC1**

ion formed	atom	proton affinity (kJ/mol)
OCC1CCC[SH+]CC1	S	863.1

**CPC(F)F**

ion formed	atom	proton affinity (kJ/mol)
C[PH2+]C(F)F	P	831.7

**C#CC=CC(=O)CCC**

ion formed	atom	proton affinity (kJ/mol)
C#CC=CC(=[OH+])CCC	O	853.7

**COc1cc(F)[nH]n1**

ion formed	atom	proton affinity (kJ/mol)
COc1cc(F)[nH][nH+]1	N	890.8
C[OH+]c1cc(F)[nH]n1	O	756.5

**C=CCCC=CSC**

ion formed	atom	proton affinity (kJ/mol)
C=CCCC=C[SH+]C	S	850.1

**CC(=O)CNCC(C)C**

ion formed	atom	proton affinity (kJ/mol)
CC(=O)C[NH2+]CC(C)C	N	958.8

**C=C(C)CC(=N)CO**

ion formed	atom	proton affinity (kJ/mol)
C=C(C)CC(=[NH2+])CO	N	953.0

**O=C(C=CCS)CF**

ion formed	atom	proton affinity (kJ/mol)
[OH+]=C(C=CCS)CF	O	840.3

**O=CC=CF**

ion formed	atom	proton affinity (kJ/mol)
[OH+]=CC=CF	O	796.8

**C=CC1CC(F)OC1=O**

ion formed	atom	proton affinity (kJ/mol)
C=CC1CC(F)OC1=[OH+]	O	811.0

**COC1CCN(N)CC1**

ion formed	atom	proton affinity (kJ/mol)
COC1CC[NH+](N)CC1	N	955.4
COC1CCN([NH3+])CC1	N	929.2